Computed electron affinities of radicals (isolated molecules, 298.15 K, ±0.5 kcal/mol)

radical	anion	electron affinity (kcal/mol)
NCCC(O)(O)[CH]C(=O)O	NCCC(O)(O)[CH-]C(=O)O	58.6
NCCC([O])(O)CC(=O)O	NCCC([O-])(O)CC(=O)O	72.9
NCCC(O)(O)CC([O])=O	NCCC(O)(O)CC(=O)[O-]	92.9